## Geometry of CSCS(=O)(=O)NCc1ccccc1, C9H13NO2S2 (calculated, gas phase, Å, at the energy minimum)

27
CSCS(=O)(=O)NCc1ccccc1
C -0.92 -0.22 -4.49
S -1.24 -1.08 -2.94
C 0.41 -1.63 -2.52
S 1.45 -0.36 -1.80
O 1.53 0.72 -2.73
O 2.61 -1.02 -1.31
N 0.63 0.21 -0.51
C 0.36 -0.68 0.61
C -0.00 0.11 1.84
C -1.17 -0.17 2.54
C -1.49 0.55 3.69
C -0.65 1.56 4.14
C 0.52 1.85 3.44
C 0.84 1.13 2.29
H -0.50 -0.91 -5.22
H -1.89 0.13 -4.85
H -0.25 0.62 -4.34
H 0.95 -2.01 -3.39
H 0.33 -2.43 -1.78
H -0.15 0.79 -0.80
H -0.45 -1.38 0.38
H 1.27 -1.25 0.79
H -1.83 -0.95 2.19
H -2.40 0.32 4.23
H -0.89 2.12 5.03
H 1.18 2.63 3.78
H 1.74 1.36 1.74

Rotational constants (GHz): 1.098, 0.267, 0.238